# Conformers of C[C@@H]1CN[C@H](NC(=O)Nc2cnccn2)[C@H]1OC(F)(F)F, computed (isolated molecules, atoms numbered as in the SMILES, hydrogens last, machine-learned potential, ±0.1 kcal/mol)

{"conformer": "1", "shape": "N4-C5-N6-C7 62°; C5-N6-C7-O8 -10°; N6-C7-N9-C10 -8°; C7-N9-C10-C11 -175°; C5-C16-O17-C18 -93°; hydrogen bond N4-H···O8 2.27 Å; hydrogen bond N6-H···N15 1.93 Å", "delta_e_kcal_per_mol": 0.00}
{"conformer": "2", "shape": "N4-C5-N6-C7 73°; C5-N6-C7-O8 2°; N6-C7-N9-C10 1°; C7-N9-C10-C11 -177°; C5-C16-O17-C18 -149°; hydrogen bond N6-H···N15 1.95 Å", "delta_e_kcal_per_mol": 0.01}
{"conformer": "3", "shape": "N4-C5-N6-C7 168°; C5-N6-C7-O8 -2°; N6-C7-N9-C10 -5°; C7-N9-C10-C11 -179°; C5-C16-O17-C18 -151°; hydrogen bond N6-H···N15 1.94 Å", "delta_e_kcal_per_mol": 1.63}
{"conformer": "4", "shape": "N4-C5-N6-C7 169°; C5-N6-C7-O8 13°; N6-C7-N9-C10 179°; C7-N9-C10-C11 -4°; C5-C16-O17-C18 -150°", "delta_e_kcal_per_mol": 2.37}
{"conformer": "5", "shape": "N4-C5-N6-C7 76°; C5-N6-C7-O8 154°; N6-C7-N9-C10 -179°; C7-N9-C10-C11 -8°; C5-C16-O17-C18 -152°; hydrogen bond N9-H···N4 2.09 Å", "delta_e_kcal_per_mol": 2.72}